**Bond dissociation enthalpy by substituent (computed, isolated molecules, 298.15 K, ±2 kJ/mol)**

| substituent | molecule | product | bond dissociation enthalpy (kJ/mol) |
| --- | --- | --- | --- |
| acetyl | CC(=O)c1cccc(CN)c1 | CC(=O)c1cc[c]c(CN)c1 + [H] | 471.4 |
| chloro | NCc1cccc(Cl)c1 | NCc1[c]ccc(Cl)c1 + [H] | 473.7 |
| amino | NCc1cccc(N)c1 | NCc1[c]ccc(N)c1 + [H] | 475.1 |
| isopropyl | CC(C)c1cccc(CN)c1 | CC(C)c1cc[c]c(CN)c1 + [H] | 471.3 |
| nitro | NCc1cccc([N+](=O)[O-])c1 | NCc1[c]ccc([N+](=O)[O-])c1 + [H] | 473.1 |
| dimethylamino | CN(C)c1cccc(CN)c1 | CN(C)c1cc[c]c(CN)c1 + [H] | 475.2 |
| acetoxy | CC(=O)Oc1cccc(CN)c1 | CC(=O)Oc1cc[c]c(CN)c1 + [H] | 473.7 |
| aminomethyl | NCc1cccc(CN)c1 | NCc1[c]ccc(CN)c1 + [H] | 471.4 |
| phenyl | NCc1cccc(-c2ccccc2)c1 | NCc1[c]ccc(-c2ccccc2)c1 + [H] | 471.9 |
| methoxy | COc1cccc(CN)c1 | COc1cc[c]c(CN)c1 + [H] | 475.1 |
| acetamido | CC(=O)Nc1cccc(CN)c1 | CC(=O)Nc1cc[c]c(CN)c1 + [H] | 473.8 |
| methylsulfonyl | CS(=O)(=O)c1cccc(CN)c1 | CS(=O)(=O)c1cc[c]c(CN)c1 + [H] | 472.6 |
| methoxycarbonyl | COC(=O)c1cccc(CN)c1 | COC(=O)c1cc[c]c(CN)c1 + [H] | 472.1 |
| tert-butyl | CC(C)(C)c1cccc(CN)c1 | CC(C)(C)c1cc[c]c(CN)c1 + [H] | 471.6 |
| cyclopropyl | NCc1cccc(C2CC2)c1 | NCc1[c]ccc(C2CC2)c1 + [H] | 472.4 |
| trifluoromethyl | NCc1cccc(C(F)(F)F)c1 | NCc1[c]ccc(C(F)(F)F)c1 + [H] | 472.4 |
| carbamoyl | NCc1cccc(C(N)=O)c1 | NCc1[c]ccc(C(N)=O)c1 + [H] | 471.7 |
| methyl | Cc1cccc(CN)c1 | Cc1cc[c]c(CN)c1 + [H] | 471.6 |
| H | NCc1ccccc1 | NCc1[c]cccc1 + [H] | 470.1 |
| ethyl | CCc1cccc(CN)c1 | CCc1cc[c]c(CN)c1 + [H] | 471.6 |

| substituent | molecule | product | bond dissociation enthalpy (kJ/mol) |
| --- | --- | --- | --- |
| methoxycarbonyl | COC(=O)c1cccc(C(=O)CBr)c1 | COC(=O)c1c[c]cc(C(=O)CBr)c1 + [H] | 473.6 |
| ethynyl | C#Cc1cccc(C(=O)CBr)c1 | C#Cc1c[c]cc(C(=O)CBr)c1 + [H] | 473.5 |
| chloro | O=C(CBr)c1cccc(Cl)c1 | O=C(CBr)c1c[c]cc(Cl)c1 + [H] | 473.3 |
| methoxy | COc1cccc(C(=O)CBr)c1 | COc1c[c]cc(C(=O)CBr)c1 + [H] | 473.0 |
| benzyl | O=C(CBr)c1cccc(Cc2ccccc2)c1 | O=C(CBr)c1c[c]cc(Cc2ccccc2)c1 + [H] | 471.5 |
| methyl | Cc1cccc(C(=O)CBr)c1 | Cc1c[c]cc(C(=O)CBr)c1 + [H] | 471.9 |
| carbamoyl | NC(=O)c1cccc(C(=O)CBr)c1 | NC(=O)c1c[c]cc(C(=O)CBr)c1 + [H] | 473.5 |
| H | O=C(CBr)c1ccccc1 | O=C(CBr)c1c[c]ccc1 + [H] | 472.5 |
| acetyl | CC(=O)c1cccc(C(=O)CBr)c1 | CC(=O)c1c[c]cc(C(=O)CBr)c1 + [H] | 473.4 |
| ethyl | CCc1cccc(C(=O)CBr)c1 | CCc1c[c]cc(C(=O)CBr)c1 + [H] | 471.7 |
| cyano | N#Cc1cccc(C(=O)CBr)c1 | N#Cc1c[c]cc(C(=O)CBr)c1 + [H] | 475.4 |
| isopropyl | CC(C)c1cccc(C(=O)CBr)c1 | CC(C)c1c[c]cc(C(=O)CBr)c1 + [H] | 471.6 |
| mercapto | O=C(CBr)c1cccc(S)c1 | O=C(CBr)c1c[c]cc(S)c1 + [H] | 473.4 |
| hydroxy | O=C(CBr)c1cccc(O)c1 | O=C(CBr)c1c[c]cc(O)c1 + [H] | 473.5 |
| formyl | O=Cc1cccc(C(=O)CBr)c1 | O=Cc1c[c]cc(C(=O)CBr)c1 + [H] | 474.2 |
| tert-butyl | CC(C)(C)c1cccc(C(=O)CBr)c1 | CC(C)(C)c1c[c]cc(C(=O)CBr)c1 + [H] | 470.9 |
| bromo | O=C(CBr)c1cccc(Br)c1 | O=C(CBr)c1c[c]cc(Br)c1 + [H] | 473.0 |
| cyclopropyl | O=C(CBr)c1cccc(C2CC2)c1 | O=C(CBr)c1c[c]cc(C2CC2)c1 + [H] | 468.0 |
| nitro | O=C(CBr)c1cccc([N+](=O)[O-])c1 | O=C(CBr)c1c[c]cc([N+](=O)[O-])c1 + [H] | 475.9 |
| acetamido | CC(=O)Nc1cccc(C(=O)CBr)c1 | CC(=O)Nc1c[c]cc(C(=O)CBr)c1 + [H] | 472.8 |